Bond dissociation enthalpy by substituent, computed (isolated molecules, 298.15 K, from a machine-learned potential, ±0.02 eV)

{"substituent": "nitro", "molecule": "O=C(OC[N+](=O)[O-])C(O)CO", "product": "O=C(OC[N+](=O)[O-])[C](O)CO + [H]", "bond_dissociation_enthalpy_ev": 3.710}
{"substituent": "chloro", "molecule": "O=C(OCCl)C(O)CO", "product": "O=C(OCCl)[C](O)CO + [H]", "bond_dissociation_enthalpy_ev": 3.716}
{"substituent": "trifluoromethyl", "molecule": "O=C(OCC(F)(F)F)C(O)CO", "product": "O=C(OCC(F)(F)F)[C](O)CO + [H]", "bond_dissociation_enthalpy_ev": 3.726}
{"substituent": "acetamido", "molecule": "CC(=O)NCOC(=O)C(O)CO", "product": "CC(=O)NCOC(=O)[C](O)CO + [H]", "bond_dissociation_enthalpy_ev": 3.726}
{"substituent": "benzyl", "molecule": "O=C(OCCc1ccccc1)C(O)CO", "product": "O=C(OCCc1ccccc1)[C](O)CO + [H]", "bond_dissociation_enthalpy_ev": 3.733}
{"substituent": "carboxy", "molecule": "O=C(O)COC(=O)C(O)CO", "product": "O=C(O)COC(=O)[C](O)CO + [H]", "bond_dissociation_enthalpy_ev": 3.737}
{"substituent": "H", "molecule": "COC(=O)C(O)CO", "product": "COC(=O)[C](O)CO + [H]", "bond_dissociation_enthalpy_ev": 3.742}
{"substituent": "phenyl", "molecule": "O=C(OCc1ccccc1)C(O)CO", "product": "O=C(OCc1ccccc1)[C](O)CO + [H]", "bond_dissociation_enthalpy_ev": 3.744}
{"substituent": "methyl", "molecule": "CCOC(=O)C(O)CO", "product": "CCOC(=O)[C](O)CO + [H]", "bond_dissociation_enthalpy_ev": 3.745}
{"substituent": "isopropyl", "molecule": "CC(C)COC(=O)C(O)CO", "product": "CC(C)COC(=O)[C](O)CO + [H]", "bond_dissociation_enthalpy_ev": 3.745}
{"substituent": "formyl", "molecule": "O=CCOC(=O)C(O)CO", "product": "O=CCOC(=O)[C](O)CO + [H]", "bond_dissociation_enthalpy_ev": 3.752}
{"substituent": "aminomethyl", "molecule": "NCCOC(=O)C(O)CO", "product": "NCCOC(=O)[C](O)CO + [H]", "bond_dissociation_enthalpy_ev": 3.762}